# Bond lengths and angles, calculated (gas phase, atoms numbered as in the SMILES, hydrogens last)

## N#Cc1ccc(CC=C=CCO)cc1

bond	length (Å)
N1#C2	1.158
C2-C3	1.434
C3:C4	1.395
C4:C5	1.388
C5:C6	1.393
C6-C7	1.501
C7-C8	1.516
C8=C9	1.309
C9=C10	1.308
C10-C11	1.504
C11-O12	1.419
C6:C13	1.395
C13:C14	1.388
C14:C3	1.397

angle	value (degrees)
N1-C2-C3	179.7
C2-C3-C4	120.0
C2-C3-C14	120.0
C4-C3-C14	120.0
C3-C4-C5	119.7
C4-C5-C6	121.0
C5-C6-C7	120.7
C5-C6-C13	118.9
C7-C6-C13	120.4
C6-C7-C8	112.0
C7-C8-C9	122.8
C8-C9-C10	175.4
C9-C10-C11	122.2
C10-C11-O12	110.9

## N#Cc1ccc(CC=C=CF)cc1

bond	length (Å)
N1#C2	1.158
C2-C3	1.434
C3:C4	1.394
C4:C5	1.389
C5:C6	1.393
C6-C7	1.510
C7-C8	1.506
C8=C9	1.308
C9=C10	1.304
C10-F11	1.350
C6:C12	1.396
C12:C13	1.385
C13:C3	1.397

angle	value (degrees)
N1-C2-C3	179.9
C2-C3-C4	119.9
C2-C3-C13	120.0
C4-C3-C13	120.1
C3-C4-C5	119.6
C4-C5-C6	120.8
C5-C6-C7	121.0
C5-C6-C12	119.0
C7-C6-C12	119.9
C6-C7-C8	111.4
C7-C8-C9	123.8
C8-C9-C10	178.4
C9-C10-F11	121.6
C6-C12-C13	120.8

## NC(=O)C=C=CCc1ccc(Cl)cc1

bond	length (Å)
N1-C2	1.362
C2=O3	1.216
C2-C4	1.493
C4=C5	1.311
C5=C6	1.307
C6-C7	1.511
C7-C8	1.509
C8:C9	1.396
C9:C10	1.389
C10:C11	1.390
C11-Cl12	1.731
C11:C13	1.387
C13:C14	1.391
C14:C8	1.392

angle	value (degrees)
N1-C2-O3	123.0
N1-C2-C4	116.1
O3-C2-C4	120.9
C2-C4-C5	123.1
C4-C5-C6	176.1
C5-C6-C7	123.3
C6-C7-C8	110.4
C7-C8-C9	120.0
C7-C8-C14	121.3
C9-C8-C14	118.7
C8-C9-C10	121.0
C9-C10-C11	119.1
C10-C11-Cl12	119.5
C10-C11-C13	121.0

## NC(=O)C=C=CCc1cccs1

bond	length (Å)
N1-C2	1.360
C2=O3	1.216
C2-C4	1.493
C4=C5	1.311
C5=C6	1.306
C6-C7	1.512
C7-C8	1.501
C8:C9	1.368
C9:C10	1.423
C10:C11	1.365
C11:S12	1.712
S12:C8	1.719

angle	value (degrees)
N1-C2-O3	123.1
N1-C2-C4	116.1
O3-C2-C4	120.9
C2-C4-C5	122.8
C4-C5-C6	175.1
C5-C6-C7	122.8
C6-C7-C8	110.5
C7-C8-C9	127.6
C7-C8-S12	121.5
C9-C8-S12	110.8
C8-C9-C10	112.9
C9-C10-C11	112.4
C10-C11-S12	111.4
C11-S12-C8	92.4

## NC(=O)CC=C=CC1CC1

bond	length (Å)
N1-C2	1.356
C2=O3	1.215
C2-C4	1.523
C4-C5	1.504
C5=C6	1.310
C6=C7	1.310
C7-C8	1.478
C8-C9	1.508
C9-C10	1.499
C10-C8	1.508

angle	value (degrees)
N1-C2-O3	122.8
N1-C2-C4	115.6
O3-C2-C4	121.6
C2-C4-C5	115.4
C4-C5-C6	123.8
C5-C6-C7	179.2
C6-C7-C8	124.7
C7-C8-C9	118.6
C7-C8-C10	118.6
C9-C8-C10	59.6
C8-C9-C10	60.2
C9-C10-C8	60.2

## NC(=O)CC=C=Cc1ccc(Cl)cc1

bond	length (Å)
N1-C2	1.361
C2=O3	1.214
C2-C4	1.520
C4-C5	1.509
C5=C6	1.307
C6=C7	1.314
C7-C8	1.471
C8:C9	1.395
C9:C10	1.390
C10:C11	1.387
C11-Cl12	1.730
C11:C13	1.391
C13:C14	1.386
C14:C8	1.399

angle	value (degrees)
N1-C2-O3	122.8
N1-C2-C4	114.6
O3-C2-C4	122.6
C2-C4-C5	109.6
C4-C5-C6	123.1
C5-C6-C7	177.0
C6-C7-C8	124.0
C7-C8-C9	119.6
C7-C8-C14	121.8
C9-C8-C14	118.6
C8-C9-C10	121.1
C9-C10-C11	119.1
C10-C11-Cl12	119.7
C10-C11-C13	120.9